Calculated reaction energies (gas phase, 298.15 K, ±3 kJ/mol)

reaction	ΔH (kJ/mol)	ΔG (kJ/mol)
BrCCCc1ccccc1 + ClCl ⇌ Clc1ccccc1CCCBr + Cl	-126	-123